**Conformers of C=CO[C@@H](/C=C\C(N)=O)S(C)(=O)=O, calculated (isolated molecules, atoms numbered as in the SMILES, hydrogens last, ±0.004 eV)**

conformer: shape | energy above the lowest (eV)
- 1: C1-C2-O3-C4 176°; C2-O3-C4-C5 156°; O3-C4-C5-C6 -143°; C5-C6-C7-N8 -44°; C6-C7-N8-H20 -174°; hydrogen bond N8-H···O13 1.96 Å | 0.000
- 2: C1-C2-O3-C4 179°; C2-O3-C4-C5 72°; O3-C4-C5-C6 -139°; C5-C6-C7-N8 -47°; C6-C7-N8-H20 -13°; hydrogen bond N8-H···O13 2.00 Å | 0.038
- 3: C1-C2-O3-C4 3°; C2-O3-C4-C5 136°; O3-C4-C5-C6 -139°; C5-C6-C7-N8 -43°; C6-C7-N8-H20 -19°; hydrogen bond N8-H···O12 1.98 Å | 0.041
- 4: C1-C2-O3-C4 -177°; C2-O3-C4-C5 156°; O3-C4-C5-C6 -141°; C5-C6-C7-N8 167°; C6-C7-N8-H20 -8° | 0.068